Calculated enthalpies of homolysis (isolated molecules, 298.15 K, some bonds left out, ±0.5 kcal/mol)

CC(=O)CC(=O)NCN

bond,radicals formed,enthalpy of homolysis (kcal/mol)
C-C,C[C]=O + [CH2]C(=O)NCN,80.9
C-N,[CH2]NC(=O)CC(C)=O + [NH2],82.4
C-C,[CH2]C(C)=O + NCN[C]=O,83.0
C-C,[CH3] + NCNC(=O)C[C]=O,86.0
C-H,CC(=O)[CH]C(=O)NCN + [H],90.7
C-H,CC(=O)CC(=O)N[CH]N + [H],93.1
C-N,CC(=O)CC([NH])=O + [CH2]N,94.5
C-H,[CH2]C(=O)CC(=O)NCN + [H],96.1
C-N,CC(=O)C[C]=O + [NH]CN,99.4
N-H,CC(=O)CC(=O)NC[NH] + [H],102.5
N-H,CC(=O)CC(=O)[N]CN + [H],109.3

CC(=O)CCNC(C)=O

bond,radicals formed,enthalpy of homolysis (kcal/mol)
C-C,[CH2]C(C)=O + [CH2]NC(C)=O,80.4
C-C,[CH3] + CC(=O)NCC[C]=O,85.6
C-C,C[C]=O + [CH2]CNC(C)=O,86.8
C-C,CC(=O)CCN[C]=O + [CH3],88.6
C-H,CC(=O)C[CH]NC(C)=O + [H],93.8
C-H,CC(=O)[CH]CNC(C)=O + [H],94.5
C-H,[CH2]C(=O)CCNC(C)=O + [H],96.4
C-N,[CH2]CC(C)=O + CC([NH])=O,98.1
C-H,[CH2]C(=O)NCCC(C)=O + [H],98.4
C-N,CC(=O)CC[NH] + C[C]=O,98.5
N-H,CC(=O)CC[N]C(C)=O + [H],109.7

CC(=O)CNC(=O)CO

bond,radicals formed,enthalpy of homolysis (kcal/mol)
C-C,C[C]=O + [CH2]NC(=O)CO,79.0
C-H,CC(=O)CNC(=O)[CH]O + [H],85.0
C-C,CC(=O)CN[C]=O + [CH2]O,86.8
C-C,[CH3] + O=[C]CNC(=O)CO,87.9
C-O,[CH2]C(=O)NCC(C)=O + [OH],91.9
C-N,[CH2]C(C)=O + [NH]C(=O)CO,92.7
C-H,[CH2]C(=O)CNC(=O)CO + [H],96.3
C-N,CC(=O)C[NH] + O=[C]CO,100.2
O-H,CC(=O)CNC(=O)C[O] + [H],106.4
N-H,CC(=O)C[N]C(=O)CO + [H],109.7

CC(=O)CNC(=O)CS

bond,radicals formed,enthalpy of homolysis (kcal/mol)
C-S,[CH2]C(=O)NCC(C)=O + [SH],70.9
C-C,C[C]=O + [CH2]NC(=O)CS,77.8
C-H,CC(=O)[CH]NC(=O)CS + [H],82.0
C-C,CC(=O)CN[C]=O + [CH2]S,82.1
C-C,[CH3] + O=[C]CNC(=O)CS,86.6
S-H,CC(=O)CNC(=O)C[S] + [H],87.0
C-H,CC(=O)CNC(=O)[CH]S + [H],90.0
C-N,[CH2]C(C)=O + [NH]C(=O)CS,92.9
C-H,[CH2]C(=O)CNC(=O)CS + [H],96.3
C-N,CC(=O)C[NH] + O=[C]CS,98.7
N-H,CC(=O)C[N]C(=O)CS + [H],109.6